# Bonds broken and formed, computed (gas phase, 298.15 K, bond dissociation enthalpies in kJ/mol, ±2 kJ/mol)

C=C(C)C(Cl)CCS(C)(=O)=O + F → CS(=O)(=O)CCF + C=C(C)CCl
Broken: C-C in C=C(C)C(Cl)CCS(C)(=O)=O 314, F-H in F 570
Formed: C-F in CS(=O)(=O)CCF 466, C-H in C=C(C)CCl 357
ΔH = 884 - 823 = 61 kJ/mol